## Bond lengths and angles (computed, isolated molecules, atoms numbered as in the SMILES, hydrogens last)

### C#CCC[C@H](N=O)C(=O)OC

bond: length (Å)
C1#C2: 1.206
C2-C3: 1.463
C3-C4: 1.532
C4-C5: 1.509
C5-N6: 1.518
N6=O7: 1.201
C5-C8: 1.517
C8=O9: 1.204
C8-O10: 1.333
O10-C11: 1.435
C1-H12: 1.061
C3-H13: 1.090
C3-H14: 1.090
C4-H15: 1.089
C4-H16: 1.089
C5-H17: 1.092
C11-H18: 1.083
C11-H19: 1.086
C11-H20: 1.086

angle: value (degrees)
C1-C2-C3: 177.9
C2-C3-C4: 112.4
C3-C4-C5: 112.1
C4-C5-N6: 114.5
C4-C5-C8: 113.2
N6-C5-C8: 104.6
C5-N6-O7: 113.5
C5-C8-O9: 124.0
C5-C8-O10: 111.4
O9-C8-O10: 124.6
C8-O10-C11: 114.5

### C#CCC[C@H](N=O)OC

bond: length (Å)
C1#C2: 1.206
C2-C3: 1.462
C3-C4: 1.529
C4-C5: 1.516
C5-N6: 1.506
N6=O7: 1.204
C5-O8: 1.380
O8-C9: 1.420
C1-H10: 1.062
C3-H11: 1.089
C3-H12: 1.090
C4-H13: 1.089
C4-H14: 1.091
C5-H15: 1.099
C9-H16: 1.085
C9-H17: 1.093
C9-H18: 1.089

angle: value (degrees)
C1-C2-C3: 178.2
C2-C3-C4: 112.3
C3-C4-C5: 111.7
C4-C5-N6: 106.1
C4-C5-O8: 109.5
N6-C5-O8: 114.9
C5-N6-O7: 113.8
C5-O8-C9: 113.9

### C#CCC[C@H](N=O)OC(C)=O

bond: length (Å)
C1#C2: 1.205
C2-C3: 1.462
C3-C4: 1.530
C4-C5: 1.512
C5-N6: 1.500
N6=O7: 1.202
C5-O8: 1.404
O8-C9: 1.363
C9-C10: 1.495
C9=O11: 1.199
C1-H12: 1.062
C3-H13: 1.090
C3-H14: 1.090
C4-H15: 1.091
C4-H16: 1.089
C5-H17: 1.091
C10-H18: 1.084
C10-H19: 1.088
C10-H20: 1.088

angle: value (degrees)
C1-C2-C3: 177.8
C2-C3-C4: 112.2
C3-C4-C5: 112.2
C4-C5-N6: 107.2
C4-C5-O8: 108.9
N6-C5-O8: 112.7
C5-N6-O7: 114.0
C5-O8-C9: 115.4
O8-C9-C10: 110.4
O8-C9-O11: 123.0
C10-C9-O11: 126.5

### C#CCC[C@H](N=O)P(C)C

bond: length (Å)
C1#C2: 1.206
C2-C3: 1.462
C3-C4: 1.533
C4-C5: 1.518
C5-N6: 1.471
N6=O7: 1.215
C5-P8: 1.875
P8-C9: 1.836
P8-C10: 1.835
C1-H11: 1.062
C3-H12: 1.090
C3-H13: 1.090
C4-H14: 1.090
C4-H15: 1.089
C5-H16: 1.092
C9-H17: 1.090
C9-H18: 1.089
C9-H19: 1.087
C10-H20: 1.090
C10-H21: 1.089
C10-H22: 1.090

angle: value (degrees)
C1-C2-C3: 178.2
C2-C3-C4: 112.3
C3-C4-C5: 113.0
C4-C5-N6: 115.8
C4-C5-P8: 111.1
N6-C5-P8: 107.1
C5-N6-O7: 114.4
C5-P8-C9: 101.4
C5-P8-C10: 101.2
C9-P8-C10: 100.3